## Bonds broken and formed (computed, gas phase, 298.15 K, bond dissociation enthalpies in kJ/mol, machine-learned potential, ±3 kJ/mol)

COc1ccc(C2COC(=O)C2)cc1 + OO -> COc1ccc(O)cc1 + O=C1CC(O)CO1
Broken: C-C in COc1ccc(C2COC(=O)C2)cc1 427, O-O in OO 210
Formed: C-O in COc1ccc(O)cc1 463, C-O in O=C1CC(O)CO1 392
ΔH = 637 - 855 = -218 kJ/mol